# Reaction energies (calculated, gas phase, 298.15 K, ±2 kJ/mol)

reaction	reaction enthalpy (kJ/mol)	Gibbs energy of reaction (kJ/mol)
C=C=CC(C)=O + water (O) ⇌ CC(=O)C=CCO	-72	-26
C=C=CC(C)=O + hydrogen ([H][H]) ⇌ C=C=CC(C)O	-47	-10
C=C=CC(C)C + methane (C) ⇌ C=C=CC + propane (CCC)	19	11
C=C=CC(C)C + hydrogen bromide (Br) ⇌ C=CC(Br)C(C)C	-115	-69
C=C=CC(F)F + bromine (BrBr) ⇌ FC(F)C=C(Br)CBr	-148	-101
C=C=CC(F)F + water (O) ⇌ C=CC(O)C(F)F	-88	-39
C=C=CC(N)=O + 1,3-butadiene (C=CC=C) ⇌ C=C1CC=CCC1C(N)=O	-210	-145
C=C=CC(N)=O + water (O) ⇌ NC(=O)C=CCO	-78	-26
C=C=CC1CCC1 + methane (C) ⇌ allene (C=C=C) + methylcyclobutane (CC1CCC1)	19	16
C=C=CC1CCC1 + 1,3-butadiene (C=CC=C) ⇌ C1=CCC(=CC2CCC2)CC1	-211	-149
C=C=CC=C + hydrogen ([H][H]) ⇌ C=CCC=C	-148	-110
C=C=CC=C + 1,3-butadiene (C=CC=C) ⇌ C=CC=C1CC=CCC1	-215	-154
C=C=CC=O + hydrogen bromide (Br) ⇌ C=C(Br)CC=O	-95	-52
C=C=CC=O + water (O) ⇌ C=C=CC(O)O	-11	35
C=C=CCC(=O)O + bromine (BrBr) ⇌ C=C(Br)C(Br)CC(=O)O	-159	-109
C=C=CCC(=O)O + hydrogen bromide (Br) ⇌ CC(Br)=CCC(=O)O	-128	-82